## Geometry and vibrations (computed, isolated molecules, Å, at the energy minimum)

### OCc1cc(O)on1, C4H5NO3

Harmonic vibrations (cm^-1): 41, 148, 199, 221, 309, 363, 382, 478, 636, 679, 697, 763, 765, 946, 1015, 1033, 1038, 1091, 1164, 1216, 1271, 1299, 1385, 1441, 1515, 1516, 1558, 1702, 3027, 3060, 3295, 3792, 3818
Zero-point energy: 59.8 kcal/mol
Entropy at 298.15 K (vibrations below 60 cm^-1 counted as 60): 358.5 J/(mol K)
Rotational constants (GHz): 7.298, 1.246, 1.072

13
C4H5NO3
H 1.6791 -0.1979 1.7659
C 0.0939 1.0915 -0.3484
C 0.6132 -0.4383 1.7273
H -1.1410 0.8993 -3.2756
C -0.4628 0.7473 -1.5343
O -0.7628 -0.5524 -1.5831
O 0.4101 -1.7775 2.1097
O -0.7472 1.4735 -2.6110
C 0.1098 -0.1450 0.3508
H 0.1041 0.2181 2.4361
H 0.4286 2.0602 -0.0315
H 0.0631 -2.2527 1.3483
N -0.3883 -1.1261 -0.3542

### OCc1ccno1, C4H5NO2

Harmonic vibrations (cm^-1): 61, 151, 274, 344, 416, 638, 641, 755, 809, 909, 916, 934, 975, 1014, 1046, 1072, 1193, 1216, 1277, 1374, 1383, 1423, 1504, 1518, 1650, 3038, 3134, 3256, 3289, 3836
Zero-point energy: 57.2 kcal/mol
Entropy at 298.15 K (vibrations below 60 cm^-1 counted as 60): 333.1 J/(mol K)
Rotational constants (GHz): 7.288, 1.976, 1.688

12
C4H5NO2
H -1.3052 1.6763 -0.4195
H 2.6928 -0.6734 1.5405
O -0.0622 -1.3317 0.1219
C 0.9909 0.5323 0.6742
H -1.3784 -0.6020 -2.0674
C -1.3294 0.5974 -0.5433
H -2.2240 0.2142 -0.0462
H 1.2440 1.5678 0.8011
C 1.7359 -0.6159 1.0502
O -1.3739 0.3488 -1.9362
C -0.1201 0.0133 0.0987
N 1.1295 -1.7271 0.7260

### Oc1cc(-c2ccncc2)on1, C8H6N2O2

Harmonic vibrations (cm^-1): 31, 89, 128, 226, 315, 365, 370, 379, 432, 501, 515, 663, 665, 675, 704, 743, 749, 798, 842, 884, 962, 971, 983, 1007, 1007, 1037, 1083, 1092, 1109, 1207, 1242, 1246, 1262, 1316, 1369, 1445, 1514, 1548, 1561, 1603, 1638, 1676, 3178, 3181, 3204, 3218, 3291, 3800
Zero-point energy: 82.7 kcal/mol
Entropy at 298.15 K (vibrations below 60 cm^-1 counted as 60): 396.4 J/(mol K)
Rotational constants (GHz): 3.404, 0.500, 0.436

18
C8H6N2O2
C 1.8393 -0.3205 -0.2367
H -4.0175 -0.6055 -2.6508
H 3.9356 -0.3809 0.2135
C 1.6838 0.7345 2.2597
C 0.5115 0.5723 1.5365
N -1.7052 -0.7832 -2.3943
H 1.6518 1.1521 3.2574
C 0.5842 0.0320 0.2538
O -3.8694 -0.2631 -1.7627
O -0.4583 -0.6792 -1.7763
H -0.4353 0.8630 1.9685
N 2.8939 0.4018 1.8013
C -1.9349 0.0985 -0.3138
C -2.5547 -0.3206 -1.5160
C 2.9498 -0.1156 0.5719
H -2.4026 0.5133 0.5586
C -0.6200 -0.1550 -0.5468
H 1.9480 -0.7438 -1.2238

### Oc1cc(C2CCC2)on1, C7H9NO2

Harmonic vibrations (cm^-1): 38, 107, 114, 225, 280, 326, 410, 439, 457, 563, 673, 688, 718, 746, 784, 802, 862, 920, 942, 953, 963, 991, 1026, 1044, 1050, 1125, 1165, 1210, 1240, 1250, 1256, 1263, 1276, 1284, 1325, 1367, 1485, 1493, 1518, 1550, 1562, 1668, 3071, 3074, 3077, 3088, 3126, 3137, 3146, 3290, 3803
Zero-point energy: 97.2 kcal/mol
Entropy at 298.15 K (vibrations below 60 cm^-1 counted as 60): 384.5 J/(mol K)
Rotational constants (GHz): 4.716, 0.700, 0.673

19
C7H9NO2
C -0.3725 0.5797 -0.3657
C -0.6262 1.5374 -1.2925
C 1.4661 -0.4646 1.1619
O -1.3447 0.5696 0.5668
H -0.5988 -1.9859 0.5185
H 1.3990 -2.6074 1.8862
H -3.2842 3.2980 -0.9207
C 1.5356 -1.9975 0.9975
O -2.4962 3.1113 -1.4419
H -0.0501 1.8020 -2.1586
H 1.4232 -0.2846 -1.0162
H 2.4520 -2.2993 0.4930
H 2.3948 0.0941 1.2449
C -1.8418 2.1079 -0.8388
H 0.3607 -2.5335 -0.8748
C 0.7175 -0.4017 -0.1949
C 0.3572 -1.8967 0.0061
H 0.7967 -0.1844 1.9730
N -2.2882 1.5555 0.2562

### Oc1cc(O)on1, C3H3NO3

Harmonic vibrations (cm^-1): 208, 313, 339, 394, 440, 493, 615, 665, 712, 759, 771, 937, 1004, 1046, 1167, 1221, 1251, 1404, 1562, 1587, 1721, 3310, 3801, 3816
Zero-point energy: 42.2 kcal/mol
Entropy at 298.15 K (vibrations below 60 cm^-1 counted as 60): 316.6 J/(mol K)
Rotational constants (GHz): 8.162, 2.116, 1.680

10
C3H3NO3
C 0.2661 0.2923 -0.7998
O 1.1481 1.9445 0.7614
C 0.4689 0.8222 0.4984
O -0.9622 -1.7462 -1.3348
H 0.5981 0.6694 -1.7462
H 1.1363 2.0763 1.7155
N -0.0725 0.1162 1.4562
O -0.6851 -0.9667 0.7778
H -1.4377 -2.3905 -0.8006
C -0.4599 -0.8175 -0.5279